# Effects of one substituent (computed, gas phase, 298.15 K, machine-learned potential, ±0.6 kcal/mol)

## Bond dissociation enthalpy

substituent: molecule | product | bond dissociation enthalpy (kcal/mol)
- amino: COc1cccc(S(=O)(=O)NCN)c1 | COc1cccc(S(=O)(=O)[N]CN)c1 + [H] | 102.3
- methylsulfonyl: COc1cccc(S(=O)(=O)NCS(C)(=O)=O)c1 | COc1cccc(S(=O)(=O)[N]CS(C)(=O)=O)c1 + [H] | 104.5
- methyl: CCNS(=O)(=O)c1cccc(OC)c1 | CC[N]S(=O)(=O)c1cccc(OC)c1 + [H] | 100.9
- methoxycarbonyl: COC(=O)CNS(=O)(=O)c1cccc(OC)c1 | COC(=O)C[N]S(=O)(=O)c1cccc(OC)c1 + [H] | 105.5
- ethyl: CCCNS(=O)(=O)c1cccc(OC)c1 | CCC[N]S(=O)(=O)c1cccc(OC)c1 + [H] | 102.2
- fluoro: COc1cccc(S(=O)(=O)NCF)c1 | COc1cccc(S(=O)(=O)[N]CF)c1 + [H] | 105.2
- carbamoyl: COc1cccc(S(=O)(=O)NCC(N)=O)c1 | COc1cccc(S(=O)(=O)[N]CC(N)=O)c1 + [H] | 102.4
- cyano: COc1cccc(S(=O)(=O)NCC#N)c1 | COc1cccc(S(=O)(=O)[N]CC#N)c1 + [H] | 102.9
- acetyl: COc1cccc(S(=O)(=O)NCC(C)=O)c1 | COc1cccc(S(=O)(=O)[N]CC(C)=O)c1 + [H] | 103.8
- ethynyl: C#CCNS(=O)(=O)c1cccc(OC)c1 | C#CC[N]S(=O)(=O)c1cccc(OC)c1 + [H] | 102.6
- methylthio: COc1cccc(S(=O)(=O)NCSC)c1 | COc1cccc(S(=O)(=O)[N]CSC)c1 + [H] | 104.5
- formyl: COc1cccc(S(=O)(=O)NCC=O)c1 | COc1cccc(S(=O)(=O)[N]CC=O)c1 + [H] | 104.2
- acetamido: COc1cccc(S(=O)(=O)NCNC(C)=O)c1 | COc1cccc(S(=O)(=O)[N]CNC(C)=O)c1 + [H] | 107.1
- mercapto: COc1cccc(S(=O)(=O)NCS)c1 | COc1cccc(S(=O)(=O)[N]CS)c1 + [H] | 102.9
- nitro: COc1cccc(S(=O)(=O)NC[N+](=O)[O-])c1 | COc1cccc(S(=O)(=O)[N]C[N+](=O)[O-])c1 + [H] | 109.7
- isopropyl: COc1cccc(S(=O)(=O)NCC(C)C)c1 | COc1cccc(S(=O)(=O)[N]CC(C)C)c1 + [H] | 102.1
- cyclopropyl: COc1cccc(S(=O)(=O)NCC2CC2)c1 | COc1cccc(S(=O)(=O)[N]CC2CC2)c1 + [H] | 103.8
- methoxy: COCNS(=O)(=O)c1cccc(OC)c1 | COC[N]S(=O)(=O)c1cccc(OC)c1 + [H] | 104.1
- chloro: COc1cccc(S(=O)(=O)NCCl)c1 | COc1cccc(S(=O)(=O)[N]CCl)c1 + [H] | 104.8
- vinyl: C=CCNS(=O)(=O)c1cccc(OC)c1 | C=CC[N]S(=O)(=O)c1cccc(OC)c1 + [H] | 103.6

substituent: molecule | product | bond dissociation enthalpy (kcal/mol)
- 2-furyl: O=CN(CO)Cc1ccco1 | O=CN([CH]c1ccco1)CO + [H] | 83.5
- benzyl: O=CN(CO)CCc1ccccc1 | O=CN([CH]Cc1ccccc1)CO + [H] | 95.6
- 2-oxopropyl: CC(=O)CCN(C=O)CO | CC(=O)C[CH]N(C=O)CO + [H] | 97.7
- trifluoromethyl: O=CN(CO)CC(F)(F)F | O=CN([CH]C(F)(F)F)CO + [H] | 96.7
- difluoromethyl: O=CN(CO)CC(F)F | O=CN([CH]C(F)F)CO + [H] | 96.5
- isopropyl: CC(C)CN(C=O)CO | CC(C)[CH]N(C=O)CO + [H] | 95.7
- propargyl: C#CCCN(C=O)CO | C#CC[CH]N(C=O)CO + [H] | 97.6
- cyclobutyl: O=CN(CO)CC1CCC1 | O=CN([CH]C1CCC1)CO + [H] | 95.7
- fluoro: O=CN(CO)CF | O=CN([CH]F)CO + [H] | 99.5
- bromo: O=CN(CO)CBr | O=CN([CH]Br)CO + [H] | 96.5
- methoxymethyl: COCCN(C=O)CO | COC[CH]N(C=O)CO + [H] | 94.9
- H: CN(C=O)CO | [CH2]N(C=O)CO + [H] | 94.1
- methylsulfonyl: CS(=O)(=O)CN(C=O)CO | CS(=O)(=O)[CH]N(C=O)CO + [H] | 97.1

## Proton affinity

substituent: molecule | product | proton affinity (kcal/mol)
- isopropyl: CC(C)c1ncccc1C(F)(F)F | CC(C)c1[nH+]cccc1C(F)(F)F | 220.3
- carboxy: O=C(O)c1ncccc1C(F)(F)F | O=C(O)c1[nH+]cccc1C(F)(F)F | 212.1
- nitro: O=[N+]([O-])c1ncccc1C(F)(F)F | O=[N+]([O-])c1[nH+]cccc1C(F)(F)F | 200.2
- hydroxy: Oc1ncccc1C(F)(F)F | Oc1[nH+]cccc1C(F)(F)F | 211.0
- chloro: FC(F)(F)c1cccnc1Cl | FC(F)(F)c1ccc[nH+]c1Cl | 208.3
- formyl: O=Cc1ncccc1C(F)(F)F | O=Cc1[nH+]cccc1C(F)(F)F | 213.6
- phenyl: FC(F)(F)c1cccnc1-c1ccccc1 | FC(F)(F)c1ccc[nH+]c1-c1ccccc1 | 222.1
- methylsulfonyl: CS(=O)(=O)c1ncccc1C(F)(F)F | CS(=O)(=O)c1[nH+]cccc1C(F)(F)F | 211.0
- tert-butyl: CC(C)(C)c1ncccc1C(F)(F)F | CC(C)(C)c1[nH+]cccc1C(F)(F)F | 222.6
- cyclopropyl: FC(F)(F)c1cccnc1C1CC1 | FC(F)(F)c1ccc[nH+]c1C1CC1 | 218.7
- vinyl: C=Cc1ncccc1C(F)(F)F | C=Cc1[nH+]cccc1C(F)(F)F | 217.4
- fluoro: Fc1ncccc1C(F)(F)F | Fc1[nH+]cccc1C(F)(F)F | 202.7
- acetoxy: CC(=O)Oc1ncccc1C(F)(F)F | CC(=O)Oc1[nH+]cccc1C(F)(F)F | 217.0
- aminomethyl: NCc1ncccc1C(F)(F)F | NCc1[nH+]cccc1C(F)(F)F | 227.4
- methyl: Cc1ncccc1C(F)(F)F | Cc1[nH+]cccc1C(F)(F)F | 218.1
- methoxy: COc1ncccc1C(F)(F)F | COc1[nH+]cccc1C(F)(F)F | 211.9
- carbamoyl: NC(=O)c1ncccc1C(F)(F)F | NC(=O)c1[nH+]cccc1C(F)(F)F | 216.4
- methylthio: CSc1ncccc1C(F)(F)F | CSc1[nH+]cccc1C(F)(F)F | 216.2
- H: 3-trifluoromethylpyridine (FC(F)(F)c1cccnc1) | FC(F)(F)c1ccc[nH+]c1 | 213.3
- bromo: FC(F)(F)c1cccnc1Br | FC(F)(F)c1ccc[nH+]c1Br | 209.7